**Length of the C=O bond by substituent, computed (gas phase)**

substituent: molecule | length of the C=O bond (Å)
nitro: C#CCOC(=O)c1cccc([N+](=O)[O-])c1 | 1.205
cyano: C#CCOC(=O)c1cccc(C#N)c1 | 1.205
fluoro: C#CCOC(=O)c1cccc(F)c1 | 1.205
bromo: C#CCOC(=O)c1cccc(Br)c1 | 1.205
trifluoromethyl: C#CCOC(=O)c1cccc(C(F)(F)F)c1 | 1.205
methylsulfonyl: C#CCOC(=O)c1cccc(S(C)(=O)=O)c1 | 1.205
chloro: C#CCOC(=O)c1cccc(Cl)c1 | 1.206
carboxy: C#CCOC(=O)c1cccc(C(=O)O)c1 | 1.206
formyl: C#CCOC(=O)c1cccc(C=O)c1 | 1.206
ethynyl: C#CCOC(=O)c1cccc(C#C)c1 | 1.206
methoxycarbonyl: C#CCOC(=O)c1cccc(C(=O)OC)c1 | 1.206
mercapto: C#CCOC(=O)c1cccc(S)c1 | 1.206
acetoxy: C#CCOC(=O)c1cccc(OC(C)=O)c1 | 1.206
H: C#CCOC(=O)c1ccccc1 | 1.206
phenyl: C#CCOC(=O)c1cccc(-c2ccccc2)c1 | 1.206
vinyl: C#CCOC(=O)c1cccc(C=C)c1 | 1.206
acetyl: C#CCOC(=O)c1cccc(C(C)=O)c1 | 1.206
methyl: C#CCOC(=O)c1cccc(C)c1 | 1.206
hydroxymethyl: C#CCOC(=O)c1cccc(CO)c1 | 1.206
ethyl: C#CCOC(=O)c1cccc(CC)c1 | 1.206
tert-butyl: C#CCOC(=O)c1cccc(C(C)(C)C)c1 | 1.207
carbamoyl: C#CCOC(=O)c1cccc(C(N)=O)c1 | 1.207
methylthio: C#CCOC(=O)c1cccc(SC)c1 | 1.207
aminomethyl: C#CCOC(=O)c1cccc(CN)c1 | 1.207
isopropyl: C#CCOC(=O)c1cccc(C(C)C)c1 | 1.207
cyclopropyl: C#CCOC(=O)c1cccc(C2CC2)c1 | 1.207
amino: C#CCOC(=O)c1cccc(N)c1 | 1.207
methoxy: C#CCOC(=O)c1cccc(OC)c1 | 1.207
hydroxy: C#CCOC(=O)c1cccc(O)c1 | 1.207
acetamido: C#CCOC(=O)c1cccc(NC(C)=O)c1 | 1.207
dimethylamino: C#CCOC(=O)c1cccc(N(C)C)c1 | 1.207